## Calculated geometry (isolated molecules, Å, at the energy minimum)

### C=Cn1cnc([C@@](N)(CO)[C@](O)(C#CC)/C=N\O)n1, C11H15N5O3

34
C11H15N5O3
O -2.082 2.136 -1.847
H -0.196 1.540 -2.247
C -0.401 1.621 2.300
C -0.072 -2.547 1.107
C -1.133 0.160 -0.846
N 2.012 -1.452 -2.151
N 0.474 1.672 0.279
C -0.602 0.908 0.345
H 2.264 -3.192 -2.781
H -2.751 -1.024 -1.130
C -1.170 1.088 -2.073
C 1.619 3.000 1.949
C -0.145 -1.918 0.081
H 2.564 3.198 0.084
C 1.151 -0.704 -1.581
N 0.596 2.125 1.547
C 0.005 -3.304 2.351
C -0.249 -1.100 -1.137
H -2.841 1.708 -1.428
H 3.305 4.137 1.511
C 2.551 3.469 1.127
N -2.509 -0.220 -0.565
H 1.042 -3.456 2.646
H -0.506 -2.770 3.151
H -0.514 1.853 3.346
H 1.568 3.251 2.997
O 1.533 -2.767 -2.329
H -2.612 -0.460 0.413
H -1.448 0.492 -2.944
H 1.500 0.301 -1.386
N -1.179 0.845 1.579
H -0.373 -2.523 -2.434
H -0.464 -4.279 2.237
O -0.937 -1.786 -2.172

Rotational constants (GHz): 0.458, 0.297, 0.274

### N#C[C@@H]1C[C@H](Cc2ccccc2)C(=O)O1, C12H11NO2

26
C12H11NO2
O 0.723 -2.795 -1.963
H 1.168 3.285 2.428
C 0.431 -1.842 0.183
C 0.455 2.691 1.873
H -1.206 3.223 3.126
C -1.512 -2.352 -1.295
C -0.177 -2.795 -0.855
C -0.880 2.658 2.265
C 0.431 0.376 -1.137
H -2.832 1.876 1.833
H 1.100 -2.411 0.826
H -0.258 -3.817 -0.496
C 1.553 -1.701 -1.908
H -2.083 0.589 -0.137
C -0.034 1.198 0.033
O 2.368 -1.495 -2.752
C 1.219 -0.870 -0.685
N -2.562 -1.974 -1.597
H -0.431 0.073 -1.735
C -1.370 1.174 0.429
H 1.083 0.960 -1.787
H 2.146 -0.553 -0.212
C -1.792 1.901 1.540
H 1.912 2.001 0.459
H -0.325 -1.363 0.800
C 0.874 1.965 0.765

Rotational constants (GHz): 1.113, 0.405, 0.330

### C=CN(C)N(CC)c1c[nH]nc1C(=O)OC, C10H16N4O2

32
C10H16N4O2
H -1.710 3.449 -3.034
H -0.745 2.524 -1.008
C -1.198 1.884 -1.751
H -2.903 -0.796 0.177
N -2.135 -1.396 2.076
C 2.771 -0.598 4.112
O 2.041 0.174 1.735
H 1.622 -0.722 -0.225
H -0.942 -0.438 -3.227
C 1.727 0.570 -1.926
H 2.905 0.481 4.144
C -0.125 -0.782 1.912
H 2.804 -1.018 5.110
H 2.050 1.428 -1.339
H -1.578 -1.423 -1.888
H 3.545 -1.033 3.485
C -1.718 2.383 -2.882
H -2.611 -0.226 -2.677
H 0.699 -1.305 -1.608
C -0.745 -0.456 0.671
C -1.595 -0.437 -2.347
C -2.052 -0.871 0.828
H 2.607 0.086 -2.349
H 1.108 0.927 -2.748
C 0.983 -0.410 -1.043
N -0.994 -1.362 2.749
C 1.234 -0.459 2.377
N -0.203 0.210 -0.438
H -2.162 1.766 -3.648
H -2.947 -1.781 2.522
O 1.474 -0.925 3.607
N -1.208 0.554 -1.366

Rotational constants (GHz): 0.904, 0.344, 0.276